Conformers (calculated, gas phase, atoms numbered as in the SMILES, hydrogens last, ±0.004 eV)

C=C[C@H](C=O)S/C=C\CCl:

conformer: shape | energy above the lowest (eV)
1: C1-C2-C3-C4 -126°; C2-C3-C4-O5 -19°; C2-C3-S6-C7 61°; C3-S6-C7-C8 -146°; C7-C8-C9-Cl10 130° | 0.000
2: C1-C2-C3-C4 -126°; C2-C3-C4-O5 138°; C2-C3-S6-C7 -174°; C3-S6-C7-C8 151°; C7-C8-C9-Cl10 -127° | 0.003
3: C1-C2-C3-C4 -127°; C2-C3-C4-O5 -20°; C2-C3-S6-C7 61°; C3-S6-C7-C8 -150°; C7-C8-C9-Cl10 -94° | 0.006
4: C1-C2-C3-C4 -127°; C2-C3-C4-O5 -15°; C2-C3-S6-C7 70°; C3-S6-C7-C8 161°; C7-C8-C9-Cl10 -124° | 0.036

CC(=O)N/C(=N\O)c1cnc(S(C)(=O)=O)[nH]1:

1: C1-C2-N4-C5 -176°; C2-N4-C5-N6 154°; C5-N6-O7-H21 178°; N4-C5-C8-C9 -155°; N10-C11-S12-C13 -57°; hydrogen bond N16-H···O3 1.82 Å | 0.000
2: C1-C2-N4-C5 178°; C2-N4-C5-N6 -159°; C5-N6-O7-H21 -179°; N4-C5-C8-C9 154°; N10-C11-S12-C13 -53°; hydrogen bond N16-H···O3 1.81 Å | 0.004
3: C1-C2-N4-C5 -174°; C2-N4-C5-N6 157°; C5-N6-O7-H21 180°; N4-C5-C8-C9 -153°; N10-C11-S12-C13 54°; hydrogen bond N16-H···O3 1.81 Å | 0.006
4: C1-C2-N4-C5 -172°; C2-N4-C5-N6 148°; C5-N6-O7-H21 176°; N4-C5-C8-C9 -9°; N10-C11-S12-C13 54° | 0.051
5: C1-C2-N4-C5 176°; C2-N4-C5-N6 -148°; C5-N6-O7-H21 -176°; N4-C5-C8-C9 6°; N10-C11-S12-C13 -55° | 0.051

N[C@H]1C(=O)NC(=O)[C@@H]1c1ccc(F)cc1:

1: H16-N1-C2-C3 158°; C6-C8-C9-C10 142° | 0.000
2: H16-N1-C2-C3 -61°; C6-C8-C9-C10 -45° | 0.125

COc1ncc(CCO)[nH]1:

1: C1-O2-C3-N4 0°; C5-C6-C7-C8 -127°; C6-C7-C8-O9 -66°; C7-C8-O9-H19 179°; hydrogen bond N10-H···O9 2.26 Å | 0.000
2: C1-O2-C3-N4 1°; C5-C6-C7-C8 -97°; C6-C7-C8-O9 61°; C7-C8-O9-H19 -49° | 0.048
3: C1-O2-C3-N4 0°; C5-C6-C7-C8 104°; C6-C7-C8-O9 59°; C7-C8-O9-H19 -79° | 0.053
4: C1-O2-C3-N4 0°; C5-C6-C7-C8 -107°; C6-C7-C8-O9 -176°; C7-C8-O9-H19 -66° | 0.122
5: C1-O2-C3-N4 0°; C5-C6-C7-C8 -57°; C6-C7-C8-O9 70°; C7-C8-O9-H19 -171° | 0.186

C1CC[C@H]2CCO[C@H]3CCCN[C@@]23CC1:

1: C3 on C4 equatorial; C9 on C8 equatorial; N12 on C13 axial; C14 on C13 equatorial; O7 on C8 axial; C14 on C13 axial; C4 on C13 equatorial | 0.000
2: C3 on C4 equatorial; C9 on C8 equatorial; N12 on C13 axial; C14 on C13 equatorial; O7 on C8 axial; C14 on C13 axial; C4 on C13 equatorial | 0.056
3: differs in other angles | 0.280
4: differs in other angles | 0.327

C1CC[C@H]2CCO[C@@H]3CCCN[C@]23CC1:

1: differs in other angles | 0.000
2: differs in other angles | 0.185
3: differs in other angles | 0.257